# Enthalpies of isomers (computed, isolated molecules, 298.15 K)

## C14H22N2S (±0.3 kcal/mol)

isomer: relative enthalpy (kcal/mol)
N#C[C@H]1CCC[C@@H]2CC[C@H]3C[C@@H](N)CC[C@]23S1: 9.1
N#C[C@H]1CCC[C@@H]2CC[C@H]3C[C@H](N)CC[C@]23S1: 9.1
N#C[C@H]1CCC[C@H]2CC[C@H]3C[C@@H](N)CC[C@]23S1: 0.6
N#C[C@H]1CCC[C@H]2CC[C@@H]3C[C@@H](N)CC[C@]23S1: 0.0

## C10H8FN3 (±0.2 kcal/mol)

Fc1ncnn1/C=C\c1ccccc1: 4.7
Fc1ncnn1/C=C/c1ccccc1: 0.0

## C4H7NOS (±0.17 kcal/mol)

C1NS[C@H]2CO[C@H]12: 34.2
C1NS[C@H]2CO[C@@H]12: 0.0

## C6H16OSi2 (±0.4 kcal/mol)

C[Si](C)(C)/C=C(\O)C[SiH3]: 11.9
C[Si](C)(C)C/C(O)=C/[SiH3]: 10.0
C[Si](C)(C)[C@H](C=O)C[SiH3]: 9.0
CC(=O)[SiH2]C[Si](C)(C)C: 0.0

## C14H15F3 (±0.7 kcal/mol)

C=C[C@@H](C[C@@H](C=C)C(F)F)c1ccc(F)cc1: 31.5
FC(F)(F)c1ccc([C@H]2CC[C@@H]2C2CC2)cc1: 29.2
CC(C)(C)CC#Cc1ccc(C(F)(F)F)cc1: 22.8
CC(C)C1=C[C@H](c2ccc(C(F)(F)F)cc2)C1: 22.2
C=C[C@@H](C[C@@H](C=C)C(F)(F)F)c1ccccc1: 19.1
CCC1=CCC[C@H]1c1ccc(C(F)(F)F)cc1: 0.0

## C10H12N2O (±0.6 kcal/mol)

CC#C[C@](N)(O)Cc1ccncc1: 40.0
C#CC[C@](N)(O)c1ccc(N)cc1: 33.6
N#C[C@](N)(O)CCc1ccccc1: 6.3
N#CC[C@](N)(O)Cc1ccccc1: 0.0